# Calculated electron affinities of radicals (isolated molecules, 298.15 K, ±2 kJ/mol)

radical: anion, electron affinity (kJ/mol)
- [O]C(=O)C(CF)C(=O)O: O=C([O-])C(CF)C(=O)O, 460.2
- O=C(O)[C](CF)C(=O)O: O=C(O)[C-](CF)C(=O)O, 342.7
- O=C(O)[C](CO)C(=O)O: O=C(O)[C-](CO)C(=O)O, 326.2
- [O]C(=O)CCC(F)(F)F: O=C([O-])CCC(F)(F)F, 365.5
- O=C(O)[CH]CC(F)(F)F: O=C(O)[CH-]CC(F)(F)F, 214.2
- [O]C(=O)CCCC(=O)O: O=C([O-])CCCC(=O)O, 415.8
- O=C(O)[CH]CCC(=O)O: O=C(O)[CH-]CCC(=O)O, 207.8